## Geometry, calculated (gas phase, Å, at the energy minimum)

### C=COCc1ccncc1, C8H9NO

19
C=COCc1ccncc1
C -0.10 -2.84 2.12
C 0.01 -1.55 2.44
O 0.05 -0.49 1.60
C -0.04 -0.79 0.23
C 0.00 0.47 -0.58
C -0.13 0.40 -1.96
C -0.08 1.57 -2.70
N 0.09 2.78 -2.17
C 0.22 2.84 -0.84
C 0.18 1.72 -0.01
H -0.17 -3.20 1.11
H -0.11 -3.56 2.92
H 0.08 -1.22 3.47
H -0.98 -1.33 0.03
H 0.79 -1.45 -0.06
H -0.27 -0.55 -2.46
H -0.18 1.54 -3.78
H 0.35 3.82 -0.41
H 0.28 1.83 1.06

Rotational constants (GHz): 4.592, 0.666, 0.584

### C#C/C=C/CCN, C6H9N

16
C#C/C=C/CCN
C 0.31 -3.65 1.20
C 0.26 -2.66 0.51
C 0.23 -1.49 -0.31
C -0.64 -0.49 -0.14
C -0.67 0.75 -0.98
C -0.26 1.98 -0.17
N 1.14 1.86 0.23
H 0.35 -4.52 1.81
H 0.95 -1.44 -1.12
H -1.36 -0.56 0.68
H 0.01 0.64 -1.82
H -1.68 0.90 -1.36
H -0.95 2.10 0.67
H -0.36 2.86 -0.80
H 1.26 1.05 0.82
H 1.42 2.67 0.77

Rotational constants (GHz): 6.870, 1.152, 1.055

### CC#C[C@H]1O[C@H]1c1ccc(C#N)cc1, C12H9NO

23
CC#C[C@H]1O[C@H]1c1ccc(C#N)cc1
C -1.40 2.82 2.00
C -1.54 2.20 0.68
C -1.64 1.68 -0.40
C -1.76 1.03 -1.68
O -0.65 1.15 -2.59
C -0.93 -0.14 -2.04
C 0.07 -0.71 -1.10
C -0.04 -2.05 -0.73
C 0.85 -2.61 0.17
C 1.87 -1.82 0.69
C 2.81 -2.40 1.62
N 3.56 -2.86 2.37
C 2.00 -0.49 0.32
C 1.09 0.07 -0.57
H -0.59 2.37 2.55
H -2.32 2.70 2.57
H -1.20 3.89 1.89
H -2.73 1.12 -2.16
H -1.36 -0.84 -2.75
H -0.84 -2.66 -1.15
H 0.76 -3.65 0.46
H 2.80 0.11 0.73
H 1.18 1.10 -0.88

Rotational constants (GHz): 1.106, 0.419, 0.337

### CO[C@H]1CO[C@H]2c3cn[nH]c3C[C@]21F, C9H11FN2O2

25
CO[C@H]1CO[C@H]2c3cn[nH]c3C[C@]21F
C 0.35 -3.11 -0.69
O 0.99 -2.04 -0.02
C 0.11 -1.34 0.82
C 0.88 -0.43 1.76
O -0.11 0.46 2.24
C -0.89 0.85 1.11
C -0.28 1.93 0.27
C 0.16 3.27 0.30
N 0.63 3.63 -0.89
N 0.49 2.53 -1.68
C -0.05 1.50 -1.00
C -0.45 0.09 -1.28
C -0.87 -0.38 0.13
F -2.13 -0.97 0.06
H -0.07 -3.82 0.02
H -0.46 -2.76 -1.34
H 1.10 -3.61 -1.29
H -0.50 -2.04 1.40
H 1.31 -0.95 2.61
H 1.67 0.09 1.21
H -1.89 1.06 1.47
H 0.17 3.98 1.10
H 0.79 2.58 -2.64
H 0.36 -0.52 -1.68
H -1.31 0.02 -1.95

Rotational constants (GHz): 1.265, 0.549, 0.497

### CO[C@H]1CO[C@H]2c3cn[nH]c3C[C@@]21F, C9H11FN2O2

25
CO[C@H]1CO[C@H]2c3cn[nH]c3C[C@@]21F
C -2.65 -2.28 -1.34
O -2.00 -1.58 -0.30
C -0.89 -0.87 -0.76
C -1.25 0.37 -1.65
O -0.39 1.47 -1.27
C 0.62 0.86 -0.50
C 1.43 1.54 0.56
C 2.25 2.62 0.92
N 2.86 2.39 2.08
N 2.47 1.15 2.45
C 1.61 0.61 1.56
C 0.86 -0.69 1.37
C -0.14 -0.16 0.34
F -1.10 0.53 1.07
H -3.08 -1.59 -2.08
H -1.96 -2.96 -1.85
H -3.45 -2.85 -0.89
H -0.21 -1.53 -1.30
H -2.28 0.67 -1.47
H -1.11 0.16 -2.71
H 1.31 0.32 -1.17
H 2.40 3.57 0.42
H 2.80 0.78 3.32
H 1.50 -1.46 0.94
H 0.37 -1.08 2.25

Rotational constants (GHz): 1.900, 0.458, 0.402